**Proton affinities of C1NC2OCC2S1, computed (gas phase, 298.15 K, from a machine-learned potential, ±1.8 kJ/mol)**

ion formed: atom; proton affinity (kJ/mol)
C1[NH2+]C2OCC2S1: N; 889
C1NC2OCC2[SH+]1: S; 828